Acidities (calculated, isolated molecules, 298.15 K, machine-learned potential, ±2 kJ/mol)

CP(C)C1=CC(B(O)O)C1:

ion formed: atom | deprotonation enthalpy (kJ/mol)
CP(C)C1=CC(B([O-])O)C1: O | 1500

CP(C)C1=CC(C=O)C1:

CP(C)C1=C[C-](C=O)C1: C | 1470

CS(=O)(=O)C1=CC(C(F)(F)F)C1:

[CH2-]S(=O)(=O)C1=CC(C(F)(F)F)C1: C | 1491

CS(=O)(=O)C1=CCC1:

[CH2-]S(=O)(=O)C1=CCC1: C | 1521

CS(=O)(=O)C1C=C(C(F)F)C1:

CS(=O)(=O)[C-]1C=C(C(F)F)C1: C | 1475
[CH2-]S(=O)(=O)C1C=C(C(F)F)C1: C | 1505

CS(=O)(=O)C1C=C(CC(=O)O)C1:

CS(=O)(=O)C1C=C(CC(=O)[O-])C1: O | 1375
CS(=O)(=O)C1C=C([CH-]C(=O)O)C1: C | 1410
CS(=O)(=O)[C-]1C=C(CC(=O)O)C1: C | 1517
[CH2-]S(=O)(=O)C1C=C(CC(=O)O)C1: C | 1528